**Calculated bond strengths of C1CNCNC1 (isolated molecules, 298.15 K, machine-learned potential, ±0.4 kcal/mol)**

{"bond": "C-H", "radicals_formed": "[CH]1CNCNC1 + [H]", "bond_dissociation_enthalpy_kcal_per_mol": 100.2}
{"bond": "C-H", "radicals_formed": "[CH]1CCNCN1 + [H]", "bond_dissociation_enthalpy_kcal_per_mol": 92.0}
{"bond": "N-H", "radicals_formed": "C1C[N]CNC1 + [H]", "bond_dissociation_enthalpy_kcal_per_mol": 95.7}
{"bond": "C-H", "radicals_formed": "[CH]1NCCCN1 + [H]", "bond_dissociation_enthalpy_kcal_per_mol": 90.7}